## Isomers (calculated, gas phase, 298.15 K)

### C11H24N3O2P (±0.012 eV)

| isomer | ΔH relative to the lowest isomer listed (eV) |
| --- | --- |
| COC[P@](C)[C@]1(OC)CN[C@H]2CCC[C@]21NN | 0.000 |
| COC[P@](C)[C@]1(OC)CN[C@@H]2CCC[C@@]21NN | 0.099 |
| COC[P@](C)[C@]1(OC)CN[C@H]2CCC[C@@]21NN | 0.552 |
| COC[P@](C)[C@]1(OC)CN[C@@H]2CCC[C@]21NN | 0.485 |

### C13H18N2 (±0.011 eV)

| isomer | ΔH relative to the lowest isomer listed (eV) |
| --- | --- |
| C=C[C@H](N/C=C/CN)c1ccc(C)cc1 | 0.066 |
| C=C[C@H](N/C=C\CN)c1ccc(C)cc1 | 0.000 |

### C17H30N2O3S (±0.014 eV)

| isomer | ΔH relative to the lowest isomer listed (eV) |
| --- | --- |
| NC(=O)[C@H]1[C@H](O[C@H]2CCCCCOC2)CC[C@@H]1S[C@H]1CCCN1 | 0.000 |
| NC(=O)[C@H]1[C@H](O[C@@H]2CCCCCOC2)CC[C@H]1S[C@@H]1CCCN1 | 0.146 |
| NC(=O)[C@H]1[C@H](O[C@H]2CCCCCOC2)CC[C@H]1S[C@H]1CCCN1 | 0.058 |
| NC(=O)[C@H]1[C@H](O[C@@H]2CCCCCOC2)CC[C@@H]1S[C@H]1CCCN1 | 0.017 |

### C13H7N3S (±0.03 eV)

| isomer | ΔH relative to the lowest isomer listed (eV) |
| --- | --- |
| C#Cc1cc(S)cc(C#Cc2ncncn2)c1 | 0.000 |
| C#Cc1nc2c(C(N)(C#C)C#C)nccc2s1 | 2.054 |

### C8H18BBrN4O5Si (±0.013 eV)

| isomer | ΔH relative to the lowest isomer listed (eV) |
| --- | --- |
| OCC[Si@](CC[C@@H](O)Br)(CB(O)O)n1nncc1NO | 0.000 |
| OCC[Si@](CC[C@H](O)Br)(CB(O)O)n1nncc1NO | 0.063 |

### C6H12FNO (±0.008 eV)

| isomer | ΔH relative to the lowest isomer listed (eV) |
| --- | --- |
| CN(C)[C@H](F)C[C@H]1CO1 | 0.007 |
| CN(C)[C@H](F)C[C@@H]1CO1 | 0.000 |

### C11H12O2 (±0.02 eV)

| isomer | ΔH relative to the lowest isomer listed (eV) |
| --- | --- |
| CC(=O)O/C=C\Cc1ccccc1 | 0.653 |
| O=C1OCC[C@H]1Cc1ccccc1 | 0.043 |
| COC(=O)/C=C(\C)c1ccccc1 | 0.577 |
| O=C(/C=C/C1CC1)Cc1ccco1 | 2.484 |
| CC(=O)CCc1cccc(C=O)c1 | 0.448 |
| OCc1cccc(/C=C/[C@H]2CO2)c1 | 2.313 |
| C#CC[C@H](O)COc1ccccc1 | 2.563 |
| CCc1ccc2cc(OC)oc2c1 | 0.977 |
| C=CC(=O)OCCc1ccccc1 | 0.711 |
| COC(=O)[C@H]1CCc2ccccc21 | 0.000 |
| Cc1ccc(/C=C/C(=O)CO)cc1 | 0.848 |
| O=CC/C=C/c1cccc(CO)c1 | 1.365 |

### C15H15FN4O2S (±0.014 eV)

| isomer | ΔH relative to the lowest isomer listed (eV) |
| --- | --- |
| C=C(/C=N\O)c1ccc(CCCc2nnsc2F)c(/C=N\O)c1 | 0.269 |
| C=C(/C=N/O)c1ccc(CCCc2nnsc2F)c(/C=N/O)c1 | 0.000 |
| C=C(/C=N\O)c1ccc(CCCc2nnsc2F)c(/C=N/O)c1 | 0.174 |
| C=C(/C=N/O)c1ccc(CCCc2nnsc2F)c(/C=N\O)c1 | 0.098 |